# Geometry, computed (gas phase, Å, at the energy minimum)

36
C12H22N2
C 0.1138 -1.9204 0.4758
H -1.3261 0.3371 -1.6190
N 0.3893 -3.3483 0.5608
H 1.8005 -1.7303 -0.7857
H -0.8024 2.4528 -2.2684
H 3.3770 -2.1819 1.0132
H -0.2197 -1.4972 1.4364
H -3.0201 1.6253 -0.8709
H -1.8413 -1.8293 -0.4655
H 1.4151 -3.7165 2.4129
N 1.4534 0.0722 0.2794
C -0.8214 -1.4692 -0.6200
C -0.8235 0.0689 -0.6854
H -0.4649 -1.8882 -1.5648
H 2.2463 -4.2709 0.9617
C -1.6160 0.7147 0.4599
H -2.2671 3.9128 -0.7827
C -0.4417 2.9301 -1.3528
H -3.1298 2.2139 0.7735
H -0.0644 3.9095 -1.6520
H 1.6518 2.4216 -1.2331
C 1.6257 -3.4738 1.3683
H 0.8182 2.4242 0.3043
C 0.7163 2.1368 -0.7455
H -0.9419 0.9902 1.2749
H 2.2416 -1.5493 2.2093
H -0.3756 -3.8570 0.9804
C -1.5940 3.1563 -0.3726
C -2.4205 1.9269 -0.0061
H -2.3112 -0.0215 0.8706
H -1.1720 3.5837 0.5421
C 0.6111 0.6108 -0.7985
C 2.3226 -2.0951 1.2691
C 1.5005 -1.3735 0.2128
H 0.9867 0.2692 -1.7776
H 2.3836 0.4656 0.1954

Structure: C1CC[C@@H]2C[C@H]3NCC[C@@H]3N[C@@H]2CC1